A distorted molecule: calculated forces (eV/Å, ±0.009) and positions (Å); atoms in the order of the SMILES, hydrogens last

COc1ccc([C@@H](CS(C)(=O)=O)OC(C)=O)cc1:

Energy above the relaxed shape: 2.062 eV

atom Fx Fy Fz x y z
C1 1.267 4.508 2.797 -5.635 0.262 -0.801
O2 1.658 -0.687 -2.247 -4.825 0.485 0.461
C3 -3.201 0.153 -0.845 -3.424 0.333 0.235
C4 0.866 -0.377 -0.657 -2.864 0.036 -0.985
C5 1.961 0.089 0.450 -1.471 -0.127 -1.097
C6 -6.999 1.306 -1.068 -0.567 -0.002 0.047
C7 0.919 -4.517 1.220 0.839 0.019 -0.104
C8 0.941 3.572 1.764 1.480 1.277 0.084
S9 -0.336 2.384 0.009 3.287 1.359 -0.061
C10 -0.824 3.357 2.155 3.590 0.729 -1.725
O11 0.366 -0.622 0.329 3.858 0.482 0.905
O12 -0.647 -2.366 -0.546 3.637 2.792 0.019
O13 0.971 0.639 -1.630 1.256 -0.941 1.021
C14 0.812 -0.997 0.750 2.202 -1.829 0.627
C15 -1.635 -0.028 0.599 2.772 -2.529 1.850
O16 -0.684 0.785 0.406 2.568 -2.085 -0.503
C17 2.736 -0.719 -2.171 -1.293 0.322 1.263
C18 -0.927 0.575 4.314 -2.633 0.492 1.312
H19 -0.985 -0.208 -0.452 -6.579 0.466 -0.351
H20 0.276 -2.849 -1.139 -5.489 -0.681 -1.135
H21 -0.345 -0.972 0.499 -5.357 1.073 -1.526
H22 0.031 0.008 -0.109 -3.473 -0.098 -1.862
H23 -0.626 0.155 1.187 -1.018 -0.326 -2.111
H24 0.346 0.326 -0.527 1.093 -0.547 -0.988
H25 0.186 -0.137 0.361 1.089 1.998 -0.655
H26 0.461 -0.701 -1.972 1.262 1.705 1.155
H27 2.239 0.375 -0.685 4.607 0.886 -1.774
H28 -1.034 -3.326 -0.297 3.366 -0.250 -1.715
H29 -0.185 0.050 -0.897 3.011 1.402 -2.317
H30 -0.379 0.659 0.235 3.260 -3.482 1.572
H31 -0.115 -0.250 -0.137 3.470 -1.834 2.331
H32 1.639 -0.100 -0.885 1.869 -2.664 2.557
H33 0.271 0.300 1.277 -0.668 0.362 2.107
H34 0.976 -0.389 -2.089 -3.139 0.711 2.342